Calculated positions (Å), relaxed positions (Å), forces (meV/Å, ±9) and work on the way back, half of force times distance (meV), a distorted molecule. Atoms in the order of the SMILES, hydrogens last

COOc1ccc(SC)cc1

Positions:
C1 0.997 1.287 3.631
O2 0.273 1.925 2.630
O3 -0.710 0.814 2.167
C4 -0.403 0.564 1.085
C5 -1.283 -0.636 0.725
C6 -1.178 -1.249 -0.503
C7 0.044 -0.978 -1.247
S8 0.221 -1.836 -2.856
C9 -0.861 -0.890 -3.850
C10 0.783 0.064 -0.895
C11 0.736 0.661 0.273
H12 2.017 2.078 3.831
H13 0.649 0.893 4.449
H14 1.810 0.322 3.224
H15 -2.098 -0.952 1.393
H16 -1.676 -2.070 -0.628
H17 -1.892 -0.897 -3.622
H18 -0.314 0.015 -4.049
H19 -0.716 -1.263 -4.933
H20 1.808 0.149 -1.571
H21 1.498 1.527 0.633

Relaxed positions:
C1 1.209 1.263 3.595
O2 0.412 1.939 2.636
O3 -0.636 1.013 2.284
C4 -0.353 0.392 1.094
C5 -1.257 -0.606 0.736
C6 -1.076 -1.291 -0.454
C7 -0.001 -0.989 -1.294
S8 0.227 -1.867 -2.814
C9 -0.777 -0.832 -3.906
C10 0.893 0.007 -0.912
C11 0.726 0.708 0.280
H12 1.972 1.986 3.872
H13 0.613 0.994 4.466
H14 1.671 0.376 3.162
H15 -2.083 -0.834 1.394
H16 -1.766 -2.073 -0.738
H17 -1.813 -0.823 -3.578
H18 -0.385 0.182 -3.934
H19 -0.716 -1.271 -4.899
H20 1.729 0.241 -1.556
H21 1.411 1.489 0.565

Forces:
C1 9315 1523 -5443
O2 -541 -841 1493
O3 -1915 5675 12619
C4 1447 -8651 -12820
C5 -307 1507 -960
C6 5394 4255 1829
C7 -4191 -2137 -2204
S8 575 -611 1856
C9 1826 -254 -3527
C10 5913 -1130 -4788
C11 749 6159 5376
H12 -3391 -1870 -191
H13 -3000 -1308 4448
H14 -2645 2418 463
H15 551 505 -128
H16 -3108 -4501 -1273
H17 -861 401 469
H18 -814 1237 694
H19 -577 -324 1565
H20 -2726 263 1747
H21 -1697 -2317 -1223

Work:
C1 1067
O2 -39
O3 1232
C4 722
C5 13
C6 231
C7 158
S8 50
C9 168
C10 398
C11 160
H12 158
H13 26
H14 235
H15 34
H16 217
H17 -9
H18 172
H19 28
H20 133
H21 159

Sum of the work: 5313 meV. Energy above the relaxed shape: 5654 meV